Proton affinities (computed, isolated molecules, 298.15 K, ±0.4 kcal/mol)

**O=C=CCBr**

ion formed: atom; proton affinity (kcal/mol)
[OH+]=C=CCBr: O; 158.5

**O=C=CCC(F)F**

[OH+]=C=CCC(F)F: O; 159.8